# Effects of one substituent, computed (isolated molecules, 298.15 K, ±0.02 eV)

## Bond dissociation enthalpy

substituent: molecule; product; bond dissociation enthalpy (eV)
- tert-butyl: COC(=O)c1ccc(C(C)(C)C)s1; COC(=O)c1c[c]c(C(C)(C)C)s1 + [H]; 4.990
- phenyl: COC(=O)c1ccc(-c2ccccc2)s1; COC(=O)c1c[c]c(-c2ccccc2)s1 + [H]; 5.006
- isopropyl: COC(=O)c1ccc(C(C)C)s1; COC(=O)c1c[c]c(C(C)C)s1 + [H]; 5.014
- aminomethyl: COC(=O)c1ccc(CN)s1; COC(=O)c1c[c]c(CN)s1 + [H]; 5.015
- ethyl: CCc1ccc(C(=O)OC)s1; CCc1[c]cc(C(=O)OC)s1 + [H]; 5.017
- methyl: COC(=O)c1ccc(C)s1; COC(=O)c1c[c]c(C)s1 + [H]; 5.020
- dimethylamino: COC(=O)c1ccc(N(C)C)s1; COC(=O)c1c[c]c(N(C)C)s1 + [H]; 5.021
- hydroxymethyl: COC(=O)c1ccc(CO)s1; COC(=O)c1c[c]c(CO)s1 + [H]; 5.022
- benzyl: COC(=O)c1ccc(Cc2ccccc2)s1; COC(=O)c1c[c]c(Cc2ccccc2)s1 + [H]; 5.026
- H: COC(=O)c1cccs1; COC(=O)c1c[c]cs1 + [H]; 5.027
- vinyl: C=Cc1ccc(C(=O)OC)s1; C=Cc1[c]cc(C(=O)OC)s1 + [H]; 5.032
- formyl: COC(=O)c1ccc(C=O)s1; COC(=O)c1c[c]c(C=O)s1 + [H]; 5.045
- amino: COC(=O)c1ccc(N)s1; COC(=O)c1c[c]c(N)s1 + [H]; 5.050
- methylthio: COC(=O)c1ccc(SC)s1; COC(=O)c1c[c]c(SC)s1 + [H]; 5.050
- hydroxy: COC(=O)c1ccc(O)s1; COC(=O)c1c[c]c(O)s1 + [H]; 5.062
- ethynyl: C#Cc1ccc(C(=O)OC)s1; C#Cc1[c]cc(C(=O)OC)s1 + [H]; 5.070
- methoxycarbonyl: COC(=O)c1ccc(C(=O)OC)s1; COC(=O)c1[c]cc(C(=O)OC)s1 + [H]; 5.081
- bromo: COC(=O)c1ccc(Br)s1; COC(=O)c1c[c]c(Br)s1 + [H]; 5.084
- methylsulfonyl: COC(=O)c1ccc(S(C)(=O)=O)s1; COC(=O)c1c[c]c(S(C)(=O)=O)s1 + [H]; 5.098
- fluoro: COC(=O)c1ccc(F)s1; COC(=O)c1c[c]c(F)s1 + [H]; 5.123

- bromo: N#CCC(CBr)N=O; N#CC[CH]CBr + [N]=O; 1.554
- difluoromethyl: N#CCC(CC(F)F)N=O; N#CC[CH]CC(F)F + [N]=O; 1.654
- methoxy: COCC(CC#N)N=O; COC[CH]CC#N + [N]=O; 1.683
- methoxymethyl: COCCC(CC#N)N=O; COCC[CH]CC#N + [N]=O; 1.702
- 4-methoxyphenyl: COc1ccc(CC(CC#N)N=O)cc1; COc1ccc(C[CH]CC#N)cc1 + [N]=O; 1.705
- H: CC(CC#N)N=O; C[CH]CC#N + [N]=O; 1.737

## Loss of hydrogen from the alcohol

substituent: molecule; product; reaction enthalpy (eV)
- isopropyl: CC(C)CC(O)CC(C)(C)C; CC(C)CC(=O)CC(C)(C)C + [H][H]; 0.511
- H: CC(O)CC(C)(C)C; CC(=O)CC(C)(C)C + [H][H]; 0.530
- acetamido: CC(=O)NCC(O)CC(C)(C)C; CC(=O)NCC(=O)CC(C)(C)C + [H][H]; 0.576
- phenyl: CC(C)(C)CC(O)Cc1ccccc1; CC(C)(C)CC(=O)Cc1ccccc1 + [H][H]; 0.609
- methylthio: CSCC(O)CC(C)(C)C; CSCC(=O)CC(C)(C)C + [H][H]; 0.618
- acetoxy: CC(=O)OCC(O)CC(C)(C)C; CC(=O)OCC(=O)CC(C)(C)C + [H][H]; 0.625
- vinyl: C=CCC(O)CC(C)(C)C; C=CCC(=O)CC(C)(C)C + [H][H]; 0.631
- methylsulfonyloxy: CC(C)(C)CC(O)COS(C)(=O)=O; CC(C)(C)CC(=O)COS(C)(=O)=O + [H][H]; 0.648
- amino: CC(C)(C)CC(O)CN; CC(C)(C)CC(=O)CN + [H][H]; 0.650
- carbamoyl: CC(C)(C)CC(O)CC(N)=O; CC(C)(C)CC(=O)CC(N)=O + [H][H]; 0.657
- mercapto: CC(C)(C)CC(O)CS; CC(C)(C)CC(=O)CS + [H][H]; 0.662
- ethynyl: C#CCC(O)CC(C)(C)C; C#CCC(=O)CC(C)(C)C + [H][H]; 0.675
- cyano: CC(C)(C)CC(O)CC#N; CC(C)(C)CC(=O)CC#N + [H][H]; 0.691
- trifluoromethyl: CC(C)(C)CC(O)CC(F)(F)F; CC(C)(C)CC(=O)CC(F)(F)F + [H][H]; 0.692
- dimethylamino: CN(C)CC(O)CC(C)(C)C; CN(C)CC(=O)CC(C)(C)C + [H][H]; 0.711
- methoxy: COCC(O)CC(C)(C)C; COCC(=O)CC(C)(C)C + [H][H]; 0.713
- carboxy: CC(C)(C)CC(O)CC(=O)O; CC(C)(C)CC(=O)CC(=O)O + [H][H]; 0.732
- bromo: CC(C)(C)CC(O)CBr; CC(C)(C)CC(=O)CBr + [H][H]; 0.738
- azidocarbonyl: CC(C)(C)CC(O)CC(=O)N=[N+]=[N-]; CC(C)(C)CC(=O)CC(=O)N=[N+]=[N-] + [H][H]; 0.740
- dimethoxyphosphoryloxy: COP(=O)(OC)OCC(O)CC(C)(C)C; COP(=O)(OC)OCC(=O)CC(C)(C)C + [H][H]; 0.791